Calculated heats of reaction (isolated molecules, 298.15 K, ±1.5 to 3 kJ/mol):

| reaction | type | ΔH (kJ/mol) |
| --- | --- | --- |
| CC#N (acetonitrile) + CSC(C)O ⇌ CSC(C)(O)C#N + C (methane) | reverse of the exchange of groups with methane | 6.1 |
| CC(O)(C#N)SCCl + Cl (hydrogen chloride) ⇌ CSC(C)(O)C#N + ClCl (chlorine) | reverse of the chlorination of a saturated carbon | 115.1 |
| CSC(C)(O)C(N)=O ⇌ CSC(C)(O)C#N + O (water) | reverse of the addition of water to the C≡N bond | 104.8 |
| CC (ethane) + CSC(O)C#N ⇌ CSC(C)(O)C#N + C (methane) | reverse of the exchange of groups with methane | -31.6 |
| C=C(C#N)SC + O (water) ⇌ CSC(C)(O)C#N | reverse of the loss of water | -42.7 |
| CSC(O)(C#N)CCl + Cl (hydrogen chloride) ⇌ CSC(C)(O)C#N + ClCl (chlorine) | reverse of the chlorination of a saturated carbon | 107.6 |
| CS(=O)C(C)(O)C#N + O (water) ⇌ CSC(C)(O)C#N + OO (hydrogen peroxide) | reverse of the oxidation of the sulfur atom with hydrogen peroxide | 225.4 |
| NCOC(F)(F)F ⇌ N=COC(F)(F)F + [H][H] (hydrogen) | reverse of the hydrogenation of the C=N bond | 99.5 |
| COC(=O)C=CC=CC=O + O (water) ⇌ O=CC=CC=CC(=O)O + CO (methanol) | reverse of the esterification with methanol | 22.1 |
| O=C(O)C=CC=CC=NO + O (water) ⇌ O=CC=CC=CC(=O)O + NO (hydroxylamine) | reverse of the oxime formation | 57.7 |
| O=CC=CCCC(=O)O ⇌ O=CC=CC=CC(=O)O + [H][H] (hydrogen) | reverse of the hydrogenation of the C=C bond | 103.8 |
| O=CC1CC=CCC1C=CC(=O)O ⇌ O=CC=CC=CC(=O)O + C=CC=C (1,3-butadiene) | reverse of the Diels-Alder reaction with 1,3-butadiene | 136.5 |
| C=CC=CC(=O)O + CC=O (acetaldehyde) ⇌ O=CC=CC=CC(=O)O + C (methane) | reverse of the exchange of groups with methane | -25.2 |
| O=CC=CCC(Br)C(=O)O ⇌ O=CC=CC=CC(=O)O + Br (hydrogen bromide) | reverse of the addition of hydrogen bromide to the C=C bond | 32.8 |
| C=CC=CC=O + CC(=O)O (acetic acid) ⇌ O=CC=CC=CC(=O)O + C (methane) | reverse of the exchange of groups with methane | -17.1 |
| O=C(O)C=CC=CC(=O)O + O (water) ⇌ O=CC=CC=CC(=O)O + OO (hydrogen peroxide) | reverse of the oxidation of the C(=O)-H group with hydrogen peroxide | 355.6 |
| C=CC1CC1C + CF (fluoromethane) ⇌ C=CC1CC1CF + C (methane) | reverse of the exchange of groups with methane | -25.4 |
| FCC1CC1CCCl ⇌ C=CC1CC1CF + Cl (hydrogen chloride) | reverse of the addition of hydrogen chloride to the C=C bond | 62.9 |
| CC(O)C1CC1CF ⇌ C=CC1CC1CF + O (water) | reverse of the addition of water to the C=C bond | 56.8 |
| OCCC1CC1CF ⇌ C=CC1CC1CF + O (water) | reverse of the addition of water to the C=C bond | 35.0 |
| C=C (ethylene) + CC1CC1CF ⇌ C=CC1CC1CF + C (methane) | reverse of the exchange of groups with methane | -21.8 |
| C=CC(C)CCF ⇌ C=CC1CC1CF + [H][H] (hydrogen) | reverse of the opening of the three-membered ring with hydrogen | 150.7 |
| C=CC1(Cl)CC1CF + Cl (hydrogen chloride) ⇌ C=CC1CC1CF + ClCl (chlorine) | reverse of the chlorination of a saturated carbon | 116.9 |
| FCC1CC1CCBr ⇌ C=CC1CC1CF + Br (hydrogen bromide) | reverse of the addition of hydrogen bromide to the C=C bond | 72.4 |
| Clc1nnc(Cl)s1 + Br (hydrogen bromide) ⇌ Clc1nnc(Br)s1 + Cl (hydrogen chloride) | reverse of the exchange of bromine for chlorine | -5.6 |
| C#CC([SiH3])Cl + Cl (hydrogen chloride) ⇌ C#CC[SiH3] + ClCl (chlorine) | reverse of the chlorination of a saturated carbon | 98.4 |
| C#CC (propyne) + C[SiH3] ⇌ C#CC[SiH3] + C (methane) | reverse of the exchange of groups with methane | -2.9 |
| C#C (acetylene) + CC[SiH3] ⇌ C#CC[SiH3] + C (methane) | reverse of the exchange of groups with methane | -36.7 |
| C=CC[SiH3] ⇌ C#CC[SiH3] + [H][H] (hydrogen) | reverse of the hydrogenation of the C#C bond to C=C | 165.3 |